Bond strengths, calculated (gas phase, 298.15 K, from a machine-learned potential, ±1.9 kJ/mol):

COC(=O)CC(F)=C=O

bond  radicals formed                             bond dissociation enthalpy (kJ/mol)
C-C   CO[C]=O + [CH2]C(F)=C=O                     288.2
C-H   COC(=O)[CH]C(F)=C=O + hydrogen atom ([H])   333.2
C-C   [CH2]C(=O)OC + O=C=[C]F                     365.8
C-O   methyl radical ([CH3]) + [O]C(=O)CC(F)=C=O  369.7
C-H   [CH2]OC(=O)CC(F)=C=O + hydrogen atom ([H])  417.8
C-O   methoxy radical (C[O]) + O=[C]CC(F)=C=O     420.0
C-F   COC(=O)C[C]=C=O + fluorine atom ([F])       422.1

COC(C)=C=O

bond  radicals formed                       bond dissociation enthalpy (kJ/mol)
C-O   methyl radical ([CH3]) + CC([O])=C=O  197.1
C-O   methoxy radical (C[O]) + C[C]=C=O     324.6
C-H   [CH2]C(=C=O)OC + hydrogen atom ([H])  338.7
C-C   CO[C]=C=O + methyl radical ([CH3])    346.6
C-H   [CH2]OC(C)=C=O + hydrogen atom ([H])  406.5